Distorted molecules: calculated positions (Å) and forces (kJ/mol/Å, ±0.9); atoms in the order of the SMILES, hydrogens last

# C[S@@](=O)C1=C[C@H](C(F)(F)F)C1

Energy above the relaxed shape: 193.9 kJ/mol

atom  x (Å)   y (Å)   z (Å)   Fx (kJ/mol/Å)  Fy (kJ/mol/Å)  Fz (kJ/mol/Å)
C1    0.661   2.312   -1.817  -16.1          1.4            -40.1
S2    -0.950  1.749   -1.244  -216.6         -173.8         -342.5
O3    -1.881  1.023   -2.760  282.8          180.1          412.4
C4    -0.335  0.373   -0.330  -49.2          -28.7          -35.4
C5    -0.612  -0.929  -0.470  0.7            -1.9           -0.4
C6    0.260   -1.319  0.707   -1.1           8.5            -4.9
C7    -0.445  -1.975  1.862   -3.8           -2.8           7.1
F8    -1.513  -1.282  2.267   1.4            0.7            -1.3
F9    -0.865  -3.202  1.536   2.4            2.7            -1.0
F10   0.371   -2.098  2.918   -0.8           1.2            -3.5
C11   0.551   0.204   0.890   6.4            12.0           8.2
H12   1.108   1.520   -2.414  -1.5           5.0            2.2
H13   1.281   2.563   -0.958  -9.2           -4.1           5.0
H14   0.485   3.197   -2.424  2.6            -2.9           -0.4
H15   -1.221  -1.490  -1.160  -0.8           3.3            -1.7
H16   1.133   -1.922  0.467   1.0            -0.3           -1.3
H17   0.162   0.630   1.814   0.9            -0.4           -2.9
H18   1.596   0.480   0.763   0.8            -0.1           0.5

# C=C(C#CC)CO/C=C\C(C)(C)C

Energy above the relaxed shape: 593.5 kJ/mol

atom  x (Å)   y (Å)   z (Å)   Fx (kJ/mol/Å)  Fy (kJ/mol/Å)  Fz (kJ/mol/Å)
C1    0.011   2.828   2.810   482.3          -227.6         -700.2
C2    0.049   2.505   1.411   425.8          131.5          543.4
C3    -1.082  2.387   0.729   290.5          115.1          173.1
C4    -1.968  2.046   0.091   -956.9         -208.3         -728.8
C5    -3.295  1.895   -0.919  512.9          14.5           -29.1
C6    1.420   2.222   0.712   64.7           -128.6         221.3
O7    1.384   0.837   0.219   -7.9           274.1          -310.3
C8    1.386   -0.188  1.012   197.1          320.3          494.1
C9    1.127   -1.413  0.783   -124.6         -74.3          -410.8
C10   0.660   -1.841  -0.566  -369.0         -210.1         -168.6
C11   0.210   -3.324  -0.461  569.6          -183.3         -168.2
C12   -0.780  -1.219  -1.000  421.1          371.3          -17.7
C13   1.699   -1.725  -1.690  -1328.8        1070.4         -564.0
H14   -0.824  3.153   3.168   -447.8         158.3          260.1
H15   1.002   2.921   3.156   52.9           21.6           134.8
H16   -4.129  2.078   -0.360  -204.7         76.3           110.0
H17   -3.339  0.918   -1.355  14.4           -89.6          43.1
H18   -3.156  2.491   -1.864  -14.6          19.5           144.2
H19   2.357   2.263   1.547   -243.3         25.1           -220.9
H20   1.568   2.891   -0.181  5.6            -90.4          96.3
H21   1.758   0.101   2.024   -43.5          -34.6          -33.7
H22   1.093   -2.075  1.538   27.6           -202.3         234.0
H23   -0.057  -3.787  -1.441  -16.1          60.9           70.8
H24   -0.422  -3.611  0.299   -159.4         -16.4          154.1
H25   1.290   -3.952  -0.200  -264.8         128.9          -50.2
H26   -0.662  -0.064  -1.086  -20.7          -166.4         25.8
H27   -1.071  -1.506  -1.970  -45.1          -94.3          -90.9
H28   -1.428  -1.388  -0.227  -187.9         -61.6          152.2
H29   1.361   -2.090  -2.766  26.4           64.4           227.9
H30   2.381   -2.177  -1.437  1284.7         -745.2         421.2
H31   1.795   -0.491  -1.759  59.4           -319.3         -13.2

# CN(C)[C@H]1C=C[C@H](B(O)O)C=C1

Energy above the relaxed shape: 463.2 kJ/mol

atom  x (Å)   y (Å)   z (Å)   Fx (kJ/mol/Å)  Fy (kJ/mol/Å)  Fz (kJ/mol/Å)
C1    1.141   -1.459  -1.887  215.2          -200.4         531.1
N2    -0.291  -1.182  -1.803  347.3          -32.5          -399.6
C3    -0.415  -0.608  -3.145  -411.3         376.8          -126.8
C4    -0.619  -0.265  -0.781  52.9           -198.7         336.3
C5    -0.471  -1.058  0.545   -702.2         -744.1         -958.6
C6    -0.063  -0.840  1.652   427.9          488.8          666.2
C7    0.554   0.551   1.884   -87.4          -239.1         129.3
B8    -0.567  1.289   2.690   198.4          498.0          385.9
O9    -1.891  1.286   2.780   -112.8         -312.8         -229.6
O10   -0.176  2.418   3.649   151.7          -204.7         -229.4
C11   0.794   1.240   0.621   26.7           118.1          91.4
C12   0.217   0.886   -0.517  122.3          312.9          -316.2
H13   1.334   -2.236  -2.566  7.7            -59.2          -136.0
H14   1.971   -0.672  -1.914  -165.7         -34.4          -35.0
H15   1.415   -2.052  -0.859  -40.0          134.2          -191.2
H16   0.220   0.357   -3.363  -106.9         -123.9         92.7
H17   -1.622  -0.278  -3.187  294.0          -47.6          -37.0
H18   -0.220  -1.115  -4.114  -12.0          -100.7         136.4
H19   -1.648  -0.126  -0.969  -129.8         101.0          22.9
H20   -1.067  -2.306  0.453   168.2          356.2          -12.5
H21   -0.094  -1.436  2.487   -14.2          -156.6         147.9
H22   1.450   0.354   2.500   -21.4          69.9           -22.5
H23   -2.159  0.504   2.204   -21.7          137.5          101.9
H24   0.799   2.585   3.552   -148.4         -24.1          30.5
H25   1.326   2.187   0.827   -8.5           -47.6          -107.6
H26   0.442   1.532   -1.432  -30.0          -67.1          129.5

# CC(=O)O[C@@H]1C(=O)NC(=O)[C@H]1C1CCC1

Energy above the relaxed shape: 153.1 kJ/mol

atom  x (Å)   y (Å)   z (Å)   Fx (kJ/mol/Å)  Fy (kJ/mol/Å)  Fz (kJ/mol/Å)
C1    0.554   -1.377  3.618   218.5          -362.9         -141.7
C2    -0.202  -1.310  2.372   1.1            310.9          -97.8
O3    -0.673  -2.139  1.682   -60.4          -173.2         -53.7
O4    -0.250  0.041   1.952   69.4           -42.4          107.5
C5    -0.967  0.324   0.790   -174.1         -166.4         32.9
C6    -2.383  -0.356  0.867   -177.5         106.6          50.6
O7    -3.133  -0.278  1.849   153.5          -62.9          -215.1
N8    -2.708  -0.833  -0.445  396.7          350.8          454.5
C9    -1.560  -0.795  -1.245  -202.4         -66.7          265.1
O10   -1.653  -1.324  -2.274  124.6          -125.2         -441.4
C11   -0.400  -0.193  -0.507  40.5           17.5           4.9
C12   0.247   0.879   -1.281  168.0          2.0            -258.4
C13   1.566   1.494   -0.773  -110.9         142.0          -91.5
C14   2.036   1.596   -2.231  271.7          -258.6         11.9
C15   1.096   0.431   -2.616  -306.6         374.4          -75.6
H16   1.588   -1.106  3.400   -15.2          41.3           8.5
H17   0.165   -0.828  4.365   -122.6         198.8          226.8
H18   0.638   -2.445  3.933   -35.9          77.4           -18.0
H19   -1.157  1.390   0.756   19.0           16.8           13.7
H20   -3.524  -1.306  -0.515  -261.1         -181.5         -108.3
H21   0.374   -0.960  -0.350  -51.3          -3.8           10.6
H22   -0.384  1.682   -1.644  -55.7          6.3            30.8
H23   2.103   0.793   -0.212  93.5           -95.9          82.2
H24   1.471   2.439   -0.245  10.1           -6.2           25.7
H25   3.130   1.342   -2.459  -123.5         52.2           53.4
H26   1.852   2.518   -2.688  -67.7          120.9          -61.9
H27   0.546   0.558   -3.634  91.3           -60.6          177.3
H28   1.476   -0.507  -2.453  107.2          -211.4         6.7

# COc1ccc(/C=C/CBr)cc1

Energy above the relaxed shape: 193.6 kJ/mol

atom  x (Å)   y (Å)   z (Å)   Fx (kJ/mol/Å)  Fy (kJ/mol/Å)  Fz (kJ/mol/Å)
C1    -3.892  -1.987  0.724   -212.5         403.5          170.3
O2    -3.188  -1.445  -0.387  14.7           -95.9          -66.0
C3    -1.904  -0.952  -0.254  -370.6         -161.8         732.3
C4    -1.277  -0.484  -1.297  -447.0         -236.5         -492.0
C5    -0.110  0.000   -1.199  815.7          470.8          -8.4
C6    0.554   0.273   0.044   -201.9         -217.2         -24.0
C7    1.844   0.865   0.201   153.9          24.3           232.3
C8    2.655   1.415   -0.696  -222.9         30.4           -249.7
C9    3.881   2.077   -0.430  262.6          -15.5          192.3
Br10  5.372   1.048   -1.333  -16.4          10.4           19.9
C11   -0.132  -0.278  1.175   119.6          175.1          -58.2
C12   -1.385  -0.803  1.116   -67.5          -69.3          -225.8
H13   -3.401  -2.687  1.391   36.0           -29.5          -50.5
H14   -4.945  -2.299  0.419   178.0          8.5            -4.5
H15   -4.153  -0.979  1.460   65.8           -260.6         -154.4
H16   -1.737  -0.688  -2.296  34.3           39.9           93.6
H17   0.419   0.382   -2.122  -63.7          -59.2          99.8
H18   2.285   0.890   1.249   -88.1          -21.3          -105.7
H19   2.272   1.473   -1.740  50.8           -8.7           63.2
H20   4.160   2.067   0.665   -31.7          -8.7           -116.3
H21   4.110   3.059   -0.809  -59.6          23.6           -30.7
H22   0.292   -0.092  2.132   44.6           -4.4           70.0
H23   -1.883  -1.101  2.049   5.8            2.1            -87.6

# C#CCCC(=O)OC(=O)C[C@@H]1CO1

Energy above the relaxed shape: 40.9 kJ/mol

atom  x (Å)   y (Å)   z (Å)   Fx (kJ/mol/Å)  Fy (kJ/mol/Å)  Fz (kJ/mol/Å)
C1    1.515   1.342   -2.272  449.8          30.6           63.8
C2    0.371   1.213   -2.512  -258.7         -23.9          -35.8
C3    -1.056  1.056   -2.702  -19.4          -15.3          76.4
C4    -1.848  1.410   -1.405  31.8           261.5          -133.8
C5    -1.379  0.720   -0.198  28.0           -26.1          107.2
O6    -1.091  1.208   0.873   -12.3          -24.3          -75.7
O7    -1.363  -0.616  -0.425  30.9           -16.9          4.9
C8    -0.743  -1.397  0.585   198.9          247.0          -137.3
O9    -1.382  -2.160  1.168   -156.0         -221.5         152.0
C10   0.758   -1.143  0.728   -34.6          -100.5         -49.0
C11   1.212   -1.606  2.079   61.5           149.1          38.7
C12   1.387   -0.580  3.134   25.0           -270.8         149.9
O13   2.518   -1.100  2.404   -35.4          8.9            30.0
H14   2.608   1.405   -2.135  -143.8         -0.7           -9.8
H15   -1.253  0.036   -2.968  -13.8          -57.6          -11.6
H16   -1.361  1.656   -3.544  -36.0          36.3           -8.2
H17   -2.899  1.187   -1.559  -14.8          -4.5           2.0
H18   -1.735  2.538   -1.257  -28.4          -151.6         5.8
H19   1.020   -0.095  0.569   -10.9          -26.9          -4.5
H20   1.269   -1.780  -0.033  -37.1          57.0           25.9
H21   1.057   -2.626  2.357   -17.7          -37.4          7.0
H22   1.313   -0.920  4.221   23.3           49.3           -155.2
H23   1.128   0.414   2.957   -30.6          138.5          -42.6